## Electron affinities of radicals, calculated (isolated molecules, 298.15 K, ±0.5 kcal/mol)

radical: anion; electron affinity (kcal/mol)
CC([NH])c1ccccc1: CC([NH-])c1ccccc1; 26.0
[NH]C(O)c1ccccc1: [NH-]C(O)c1ccccc1; 39.0
O=C[CH]c1ccccc1: O=C[CH-]c1ccccc1; 49.2
NC([O])c1ccccc1: NC([O-])c1ccccc1; 56.2